Electron affinities of radicals, calculated (isolated molecules, 298.15 K, ±0.019 eV)

| radical | anion | electron affinity (eV) |
| --- | --- | --- |
| [O]CCCC#CC1CO1 | [O-]CCCC#CC1CO1 | 2.110 |
| [C]#CC#[N+][O-] | [C-]#CC#[N+][O-] | 4.004 |